Computed reaction enthalpies from bond strengths (isolated molecules, 298.15 K, bond dissociation enthalpies in kJ/mol, ±2 kJ/mol)

N#Cc1ccc(C2CCO2)cc1 + CCl -> C + N#Cc1ccc(C2(Cl)CCO2)cc1
Broken: H-C in N#Cc1ccc(C2CCO2)cc1 336.0, C-Cl in CCl 349.7
Formed: H-C in C 438.0, C-Cl in N#Cc1ccc(C2(Cl)CCO2)cc1 287.4
ΔH = 685.7 - 725.4 = -39.7 kJ/mol